Electron affinities of radicals, computed (gas phase, 298.15 K, ±0.03 eV):

{"radical": "CN(C)C[C](N)C(=O)NCCc1ccccc1", "anion": "CN(C)C[C-](N)C(=O)NCCc1ccccc1", "electron_affinity_ev": 1.189}
{"radical": "CNC(=O)[CH]CC1CC1", "anion": "CNC(=O)[CH-]CC1CC1", "electron_affinity_ev": 1.416}
{"radical": "CN(C)CC([NH])C(=O)NCCc1ccccc1", "anion": "CN(C)CC([NH-])C(=O)NCCc1ccccc1", "electron_affinity_ev": 1.567}
{"radical": "CNC(=O)[C](F)CC(C)=O", "anion": "CNC(=O)[C-](F)CC(C)=O", "electron_affinity_ev": 1.718}
{"radical": "CNC(=O)[C](Cl)CN(C)C", "anion": "CNC(=O)[C-](Cl)CN(C)C", "electron_affinity_ev": 1.779}
{"radical": "CN(C)C[C](Cc1ccccc1)C(=O)NCS", "anion": "CN(C)C[C-](Cc1ccccc1)C(=O)NCS", "electron_affinity_ev": 1.861}
{"radical": "COC(=O)C[C](NC(C)=O)C(=O)NCS", "anion": "COC(=O)C[C-](NC(C)=O)C(=O)NCS", "electron_affinity_ev": 1.963}
{"radical": "[CH2]C(=O)NCC(C(C)=O)C(=O)NC", "anion": "[CH2-]C(=O)NCC(C(C)=O)C(=O)NC", "electron_affinity_ev": 2.166}
{"radical": "COC(=O)[CH]NC(=O)C(CBr)NC(C)=O", "anion": "COC(=O)[CH-]NC(=O)C(CBr)NC(C)=O", "electron_affinity_ev": 2.195}
{"radical": "[CH2]C(=O)NC(CC(=O)OC)C(=O)NCS", "anion": "[CH2-]C(=O)NC(CC(=O)OC)C(=O)NCS", "electron_affinity_ev": 2.202}
{"radical": "COC(=O)C(CCO)C(=O)N[CH]S(C)(=O)=O", "anion": "COC(=O)C(CCO)C(=O)N[CH-]S(C)(=O)=O", "electron_affinity_ev": 2.258}
{"radical": "[CH2]C(=O)NC(CBr)C(=O)NCC(=O)OC", "anion": "[CH2-]C(=O)NC(CBr)C(=O)NCC(=O)OC", "electron_affinity_ev": 2.323}
{"radical": "CN(C)CC(Cc1ccccc1)C(=O)NC[S]", "anion": "CN(C)CC(Cc1ccccc1)C(=O)NC[S-]", "electron_affinity_ev": 2.509}
{"radical": "COC(=O)[CH]C(NC(C)=O)C(=O)NCS", "anion": "COC(=O)[CH-]C(NC(C)=O)C(=O)NCS", "electron_affinity_ev": 2.607}
{"radical": "[CH2]S(=O)(=O)CNC(=O)C(CCO)C(=O)OC", "anion": "[CH2-]S(=O)(=O)CNC(=O)C(CCO)C(=O)OC", "electron_affinity_ev": 2.619}
{"radical": "[CH2]C(=O)CC(F)C(=O)NC", "anion": "[CH2-]C(=O)CC(F)C(=O)NC", "electron_affinity_ev": 2.654}
{"radical": "C[N]C(=O)CCC1CC1", "anion": "C[N-]C(=O)CCC1CC1", "electron_affinity_ev": 2.663}
{"radical": "CNC(=O)C(F)[CH]C(C)=O", "anion": "CNC(=O)C(F)[CH-]C(C)=O", "electron_affinity_ev": 2.699}
{"radical": "COC(=O)CC(NC(C)=O)C(=O)NC[S]", "anion": "COC(=O)CC(NC(C)=O)C(=O)NC[S-]", "electron_affinity_ev": 2.754}
{"radical": "[CH2]C(=O)C(CNC(C)=O)C(=O)NC", "anion": "[CH2-]C(=O)C(CNC(C)=O)C(=O)NC", "electron_affinity_ev": 2.756}
{"radical": "[CH2]C(=O)OCC(C(=O)O)C(=O)NC", "anion": "[CH2-]C(=O)OCC(C(=O)O)C(=O)NC", "electron_affinity_ev": 2.781}
{"radical": "COC(=O)[C](CCO)C(=O)NCS(C)(=O)=O", "anion": "COC(=O)[C-](CCO)C(=O)NCS(C)(=O)=O", "electron_affinity_ev": 2.801}
{"radical": "CNC(=O)[C](CNC(C)=O)C(C)=O", "anion": "CNC(=O)[C-](CNC(C)=O)C(C)=O", "electron_affinity_ev": 2.875}
{"radical": "COC(=O)[CH]C(C(=O)O)C(=O)NCCO", "anion": "COC(=O)[CH-]C(C(=O)O)C(=O)NCCO", "electron_affinity_ev": 2.977}
{"radical": "CN(C)CC(N)C(=O)[N]CCc1ccccc1", "anion": "CN(C)CC(N)C(=O)[N-]CCc1ccccc1", "electron_affinity_ev": 3.031}
{"radical": "CNC(=O)[C](COC(C)=O)C(=O)O", "anion": "CNC(=O)[C-](COC(C)=O)C(=O)O", "electron_affinity_ev": 3.070}
{"radical": "COC(=O)C[C](C(=O)O)C(=O)NCCO", "anion": "COC(=O)C[C-](C(=O)O)C(=O)NCCO", "electron_affinity_ev": 3.083}
{"radical": "C[N]C(=O)C(F)CC(C)=O", "anion": "C[N-]C(=O)C(F)CC(C)=O", "electron_affinity_ev": 3.119}
{"radical": "CN(C)CC(Cc1ccccc1)C(=O)[N]CS", "anion": "CN(C)CC(Cc1ccccc1)C(=O)[N-]CS", "electron_affinity_ev": 3.215}
{"radical": "C[N]C(=O)C(CNC(C)=O)C(C)=O", "anion": "C[N-]C(=O)C(CNC(C)=O)C(C)=O", "electron_affinity_ev": 3.341}
{"radical": "CN(C)C[N]C(=O)C(CO)CF", "anion": "CN(C)C[N-]C(=O)C(CO)CF", "electron_affinity_ev": 3.368}
{"radical": "CNC(=O)C(C[N]C(C)=O)C(C)=O", "anion": "CNC(=O)C(C[N-]C(C)=O)C(C)=O", "electron_affinity_ev": 3.430}
{"radical": "COC(=O)CC(C(=O)O)C(=O)[N]CCO", "anion": "COC(=O)CC(C(=O)O)C(=O)[N-]CCO", "electron_affinity_ev": 3.530}
{"radical": "COC(=O)CNC(=O)C(CBr)[N]C(C)=O", "anion": "COC(=O)CNC(=O)C(CBr)[N-]C(C)=O", "electron_affinity_ev": 3.568}
{"radical": "COC(=O)CC([N]C(C)=O)C(=O)NCS", "anion": "COC(=O)CC([N-]C(C)=O)C(=O)NCS", "electron_affinity_ev": 3.568}
{"radical": "COC(=O)C[N]C(=O)C(CBr)NC(C)=O", "anion": "COC(=O)C[N-]C(=O)C(CBr)NC(C)=O", "electron_affinity_ev": 3.612}
{"radical": "COC(=O)CC(NC(C)=O)C(=O)[N]CS", "anion": "COC(=O)CC(NC(C)=O)C(=O)[N-]CS", "electron_affinity_ev": 3.633}
{"radical": "C[N]C(=O)C(COC(C)=O)C(=O)O", "anion": "C[N-]C(=O)C(COC(C)=O)C(=O)O", "electron_affinity_ev": 3.900}
{"radical": "COC(=O)C(CCO)C(=O)[N]CS(C)(=O)=O", "anion": "COC(=O)C(CCO)C(=O)[N-]CS(C)(=O)=O", "electron_affinity_ev": 4.232}
{"radical": "CNC(=O)C(COC(C)=O)C([O])=O", "anion": "CNC(=O)C(COC(C)=O)C(=O)[O-]", "electron_affinity_ev": 4.284}
{"radical": "COC(=O)CC(C([O])=O)C(=O)NCCO", "anion": "COC(=O)CC(C(=O)[O-])C(=O)NCCO", "electron_affinity_ev": 4.493}